**Isomers, computed (gas phase, 298.15 K)**

C17H23N5OS (±0.3 kcal/mol):

isomer,enthalpy above the lowest of these (kcal/mol)
C=Cc1nnc2c(n1)C[C@@H](NC(=O)[C@@H]1CCC[C@H]3NCS[C@H]31)CC2,0.0
C=Cc1nnc2c(n1)C[C@@H](NC(=O)[C@H]1CCC[C@@H]3NCS[C@@H]31)CC2,0.2
C=Cc1nnc2c(n1)C[C@@H](NC(=O)[C@@H]1CCC[C@@H]3NCS[C@@H]31)CC2,1.2
C=Cc1nnc2c(n1)C[C@@H](NC(=O)[C@@H]1CCC[C@H]3NCS[C@@H]31)CC2,1.9

C13H16O (±0.2 kcal/mol):

isomer,enthalpy above the lowest of these (kcal/mol)
Cc1ccc(/C(=C\CO)C2CC2)cc1,0.0
Cc1ccc(/C(=C/CO)C2CC2)cc1,1.2

C11H17N5O2S (±0.3 kcal/mol):

isomer,enthalpy above the lowest of these (kcal/mol)
CC(=O)[C@@]1([C@H](O)c2nnn[nH]2)NCC[C@H]2CCS[C@@H]21,0.0
CC(=O)[C@@]1([C@H](O)c2nnn[nH]2)NCC[C@@H]2CCS[C@H]21,0.2
CC(=O)[C@@]1([C@@H](O)c2nnn[nH]2)NCC[C@@H]2CCS[C@H]21,0.4
CC(=O)[C@@]1([C@@H](O)c2nnn[nH]2)NCC[C@H]2CCS[C@H]21,1.5

C10H11NO2S (±0.6 kcal/mol):

isomer,enthalpy above the lowest of these (kcal/mol)
CC(=O)O[C@@H](CCC#N)c1cccs1,0.0
Nc1ccc(C2=CCCS2(=O)=O)cc1,12.4
C=C[C@@H](S)OC(=O)Cc1ccncc1,13.7
C=C[C@@H](S/C=C\c1ccco1)C(N)=O,29.3
O=[N+]([O-])[C@@H]1CCC=C[C@H]1c1cccs1,69.0

C6H10O3 (±0.4 kcal/mol):

isomer,enthalpy above the lowest of these (kcal/mol)
O=C(O)C/C=C/CCO,0.0
CCO/C=C/CC(=O)O,5.4
CC(=O)C(=O)CCCO,6.6
CC(=O)O/C=C\CCO,8.5
COC/C=C/CC(=O)O,12.3
COCCC(=O)C(C)=O,17.3
COC/C=C/C(=O)OC,20.6
CCC(=O)C(=O)COC,20.8
C=C[C@@H](CO)O/C=C\O,41.9
COC/C=C/OCC=O,45.8
C=C[C@@H](O)O/C=C\OC,48.4
OCCO/C=C\[C@@H]1CO1,54.0

C11H17N5O4S (±0.3 kcal/mol):

isomer,enthalpy above the lowest of these (kcal/mol)
CC(=O)N[C@@](CN)(S[C@H]1CCCOC1)C(=O)c1nnon1,0.0
CC(=O)N[C@@](CN)(S[C@@H]1CCCOC1)C(=O)c1nnon1,6.1

C3H5FOS (±0.16 kcal/mol):

isomer,enthalpy above the lowest of these (kcal/mol)
FC[C@@H]1O[C@H]1S,0.0
FC[C@@H]1O[C@@H]1S,0.9

C14H26F2N2O3S2 (±0.3 kcal/mol):

isomer,enthalpy above the lowest of these (kcal/mol)
CCO[C@@H]1C[C@@]1(NS(=O)(=O)[C@H]1SCCCN1C(F)F)C(C)(C)C,0.0
CCO[C@@H]1C[C@@]1(NS(=O)(=O)[C@@H]1SCCCN1C(F)F)C(C)(C)C,0.5
CCO[C@@H]1C[C@]1(NS(=O)(=O)[C@@H]1SCCCN1C(F)F)C(C)(C)C,2.0
CCO[C@@H]1C[C@]1(NS(=O)(=O)[C@H]1SCCCN1C(F)F)C(C)(C)C,2.2